Calculated proton affinities of CN(C)C(O)C(=O)OCF (gas phase, 298.15 K, machine-learned potential, ±0.02 eV)

| ion formed | atom | proton affinity (eV) |
| --- | --- | --- |
| C[NH+](C)C(O)C(=O)OCF | N | 9.638 |
| CN(C)C(O)C(=[OH+])OCF | O | 8.538 |